A distorted molecule: calculated positions (Å) and forces (meV/Å, ±9); atoms in the order of the SMILES, hydrogens last

## C=CO[C@H](O)/C=C\N(C)C

Energy above the relaxed shape: 5121 meV

C1: at (2.122, 2.047, 2.428); force (-46, 1541, -135)
C2: at (0.937, 2.176, 1.880); force (-3749, 4648, -684)
O3: at (0.047, 1.251, 1.244); force (-665, 11654, -59)
C4: at (0.438, 0.100, 1.357); force (-2030, -10308, 2553)
O5: at (1.455, -0.288, 0.553); force (3073, 1365, 3923)
C6: at (-1.029, -0.757, 1.129); force (9988, 1526, -12199)
C7: at (-1.219, -1.248, -0.184); force (-573, 2066, 5156)
N8: at (-0.452, -0.884, -1.264); force (1816, -2237, -2192)
C9: at (-0.771, 0.368, -1.857); force (-3481, -3849, -3707)
C10: at (-0.455, -2.038, -2.337); force (-6107, -141, 8464)
H11: at (2.644, 1.180, 2.304); force (1492, -2179, 66)
H12: at (2.634, 2.953, 2.781); force (-482, -652, -1)
H13: at (0.440, 3.349, 1.950); force (1084, -3813, -500)
H14: at (0.665, -0.055, 2.422); force (718, -802, -164)
H15: at (1.108, -0.629, -0.191); force (-2015, -1833, -4472)
H16: at (-1.569, -0.932, 1.828); force (-6591, -2053, 8386)
H17: at (-2.164, -1.700, -0.306); force (-1077, -1019, -754)
H18: at (-0.222, 0.591, -2.707); force (1451, 19, -1534)
H19: at (-1.854, 0.478, -2.206); force (685, -866, 47)
H20: at (-0.761, 1.133, -1.292); force (979, 5064, 4836)
H21: at (-0.243, -2.971, -1.813); force (276, 175, 155)
H22: at (0.195, -1.890, -2.987); force (5319, 1654, -6117)
H23: at (-1.505, -2.125, -2.586); force (-63, 41, -1067)